Distorted molecules: computed positions (nm) and forces (kJ/mol/nm, ±9); atoms in the order of the SMILES, hydrogens last

N#CCC/N=C/S:

Energy above the relaxed shape: 91.9 kJ/mol

atom,x (nm),y (nm),z (nm),Fx (kJ/mol/nm),Fy (kJ/mol/nm),Fz (kJ/mol/nm)
N1,-0.0743,0.0470,0.2706,-1098,1657,-6382
C2,-0.0959,0.0780,0.1531,1000,-1754,7319
C3,-0.1205,0.1149,0.0154,2548,144,1138
C4,0.0051,0.0864,-0.0614,-759,-2796,-4308
N5,0.0203,-0.0721,-0.0819,-336,2833,592
C6,0.1241,-0.1175,-0.0260,632,70,1036
S7,0.1526,-0.2907,-0.0136,521,400,51
H8,-0.2030,0.0636,-0.0155,-1932,-1362,-1230
H9,-0.1390,0.2178,0.0120,-437,1588,-44
H10,0.0939,0.1321,-0.0296,1140,418,1217
H11,-0.0027,0.1224,-0.1699,-322,-369,1409
H12,0.1981,-0.0556,0.0307,-465,-485,-496
H13,0.0422,-0.3151,-0.0810,-492,-344,-300

[N-]=[N+]=NC(=O)Cc1ccc(F)cc1:

Energy above the relaxed shape: 101.6 kJ/mol

atom,x (nm),y (nm),z (nm),Fx (kJ/mol/nm),Fy (kJ/mol/nm),Fz (kJ/mol/nm)
N1,0.2630,0.2472,0.2967,9,30,25
N2,0.2367,0.1602,0.2310,-4,-13,-18
N3,0.2064,0.0576,0.1661,-6,-26,-15
C4,0.2063,0.0818,0.0258,17,42,-4
O5,0.2356,0.1875,-0.0240,-5,-24,10
C6,0.1603,-0.0398,-0.0504,-32,11,-12
C7,0.0094,-0.0460,-0.0486,-33,-68,51
C8,-0.0647,0.0398,-0.1297,-157,232,-219
C9,-0.2037,0.0380,-0.1271,-2073,2500,-2374
C10,-0.2667,-0.0508,-0.0418,-386,202,-193
F11,-0.4009,-0.0532,-0.0389,40,-41,38
C12,-0.1966,-0.1370,0.0402,84,39,-37
C13,-0.0577,-0.1337,0.0363,28,-12,23
H14,0.1973,-0.0304,-0.1522,2,4,4
H15,0.2021,-0.1291,-0.0045,0,-10,6
H16,-0.0134,0.1090,-0.1952,18,-4,6
H17,-0.2801,0.1233,-0.2081,2512,-2869,2722
H18,-0.2501,-0.2046,0.1053,-17,1,-3
H19,-0.0010,-0.2000,0.1004,-2,5,-8

C[S@](=O)/C(O)=C/C(=O)CCC(=O)O:

Energy above the relaxed shape: 106.2 kJ/mol

atom,x (nm),y (nm),z (nm),Fx (kJ/mol/nm),Fy (kJ/mol/nm),Fz (kJ/mol/nm)
C1,-0.2740,0.2673,-0.1456,-2220,-756,2467
S2,-0.2279,0.1344,-0.2508,1812,-153,-1379
O3,-0.3174,0.0176,-0.2418,-157,280,700
C4,-0.0755,0.0950,-0.1575,313,3249,-609
O5,0.0137,0.2024,-0.1514,-1187,-2566,31
C6,-0.0601,-0.0247,-0.1023,626,567,-4
C7,0.0614,-0.0460,-0.0284,2485,-1837,1567
O8,0.1588,0.0338,-0.0153,-2247,-734,-754
C9,0.0791,-0.1907,0.0383,-173,2140,-1946
C10,0.1926,-0.1982,0.1296,2919,2250,-630
C11,0.1769,-0.1067,0.2450,-100,-1057,1431
O12,0.0761,-0.0582,0.2842,-2612,1163,-605
O13,0.2795,-0.0999,0.3268,2819,-784,-631
H14,-0.3699,0.3041,-0.1825,86,-1,-203
H15,-0.2081,0.3508,-0.1318,741,-46,-322
H16,-0.2990,0.2201,-0.0444,440,682,-1095
H17,0.0909,0.1571,-0.1054,-61,618,-18
H18,-0.1418,-0.0914,-0.1198,-58,-734,319
H19,-0.0134,-0.2097,0.0859,-909,-643,347
H20,0.1027,-0.2571,-0.0434,-588,-373,-400
H21,0.2118,-0.2957,0.1637,76,-1252,635
H22,0.2922,-0.1656,0.0801,-1569,-522,473
H23,0.2563,-0.0438,0.3992,-434,508,624

C#CCCOC(=O)/C=C/CC=C:

Energy above the relaxed shape: 85.3 kJ/mol

atom,x (nm),y (nm),z (nm),Fx (kJ/mol/nm),Fy (kJ/mol/nm),Fz (kJ/mol/nm)
C1,0.3431,0.0787,0.4606,8809,5314,13817
C2,0.2873,0.0445,0.3723,-7198,-4344,-11309
C3,0.2087,0.0026,0.2567,-15,9,-39
C4,0.0783,0.0810,0.2494,93,-40,-10
O5,-0.0046,0.0310,0.1439,-35,-4,-27
C6,0.0256,0.0753,0.0201,0,-8,29
O7,0.1155,0.1523,-0.0030,9,20,-13
C8,-0.0657,0.0161,-0.0797,3,-9,42
C9,-0.0526,0.0470,-0.2088,13,11,-44
C10,-0.1373,-0.0074,-0.3198,-7,15,-14
C11,-0.2557,-0.0869,-0.2746,-5,24,12
C12,-0.2725,-0.2166,-0.2990,14,-40,-26
H13,0.4037,0.1142,0.5538,-1605,-932,-2454
H14,0.1861,-0.1038,0.2639,-11,-5,-11
H15,0.2655,0.0188,0.1651,-23,-7,5
H16,0.0202,0.0673,0.3401,-14,4,10
H17,0.0982,0.1867,0.2336,-9,-2,-1
H18,-0.1408,-0.0526,-0.0437,-6,-3,0
H19,0.0263,0.1162,-0.2361,-9,-8,5
H20,-0.1707,0.0769,-0.3811,10,-11,11
H21,-0.0742,-0.0685,-0.3849,-6,1,4
H22,-0.3312,-0.0332,-0.2180,11,-5,-4
H23,-0.3601,-0.2696,-0.2646,-1,2,1
H24,-0.1988,-0.2732,-0.3547,-18,18,16

CC#CC[C@H](CC=O)N(C)C:

Energy above the relaxed shape: 43.7 kJ/mol

atom,x (nm),y (nm),z (nm),Fx (kJ/mol/nm),Fy (kJ/mol/nm),Fz (kJ/mol/nm)
C1,0.1654,0.0341,-0.3749,1382,619,-365
C2,0.1546,0.0344,-0.2321,-291,288,-213
C3,0.1331,0.0403,-0.1146,10,321,1473
C4,0.0970,0.0503,0.0276,561,-2560,-448
C5,-0.0281,-0.0356,0.0517,-1161,-570,-104
C6,-0.1477,0.0179,-0.0339,1679,-1905,-570
C7,-0.1435,-0.0321,-0.1813,479,-189,3071
O8,-0.1826,0.0365,-0.2688,-526,676,-2021
N9,-0.0709,-0.0492,0.1938,333,-137,-1033
C10,-0.0974,0.0801,0.2554,464,-1649,378
C11,0.0238,-0.1290,0.2729,-696,466,-697
H12,0.2195,0.1218,-0.4130,0,-145,304
H13,0.2225,-0.0517,-0.4042,139,-529,-470
H14,0.0719,0.0369,-0.4237,-1152,-268,-347
H15,0.1759,0.0098,0.0921,119,115,-281
H16,0.0824,0.1486,0.0572,-416,1892,371
H17,-0.0091,-0.1412,0.0167,44,956,290
H18,-0.2349,-0.0256,0.0078,-983,-413,446
H19,-0.1563,0.1226,-0.0317,-61,1322,-121
H20,-0.1076,-0.1370,-0.1907,-87,170,-364
H21,-0.1686,0.1337,0.1993,-573,762,-710
H22,-0.1414,0.0578,0.3502,-298,86,763
H23,-0.0062,0.1336,0.2729,534,774,40
H24,-0.0244,-0.1502,0.3675,233,73,303
H25,0.1192,-0.0767,0.2847,138,-140,329
H26,0.0395,-0.2238,0.2220,127,-14,-26

CC(=S)OCB(O)O:

Energy above the relaxed shape: 24.9 kJ/mol

atom,x (nm),y (nm),z (nm),Fx (kJ/mol/nm),Fy (kJ/mol/nm),Fz (kJ/mol/nm)
C1,0.1382,-0.2240,-0.0336,752,-783,-2170
C2,0.1435,-0.0805,-0.0030,-1478,370,-28
S3,0.2746,0.0042,0.0269,1256,757,232
O4,0.0177,-0.0302,-0.0016,35,-23,-293
C5,-0.0026,0.1108,0.0231,2300,391,837
B6,-0.1542,0.1429,0.0180,-872,-1807,-678
O7,-0.2457,0.0435,-0.0159,180,1562,467
O8,-0.1939,0.2669,0.0442,-1181,1132,77
H9,0.0782,-0.2745,0.0368,-676,-611,856
H10,0.0912,-0.2412,-0.1352,396,295,1028
H11,0.2393,-0.2681,-0.0373,-549,287,155
H12,0.0426,0.1316,0.1260,-580,-5,-1217
H13,0.0606,0.1721,-0.0492,-781,-718,780
H14,-0.2020,-0.0398,-0.0247,388,-689,-156
H15,-0.2903,0.2795,0.0347,812,-155,107